Conformers, calculated (gas phase, atoms numbered as in the SMILES, hydrogens last, machine-learned potential, ±0.4 kJ/mol)

CC(C)(C)C/N=C/CS

conformer	shape	relative energy (kJ/mol)
1	C1-C2-C5-N6 -61°; C2-C5-N6-C7 -122°; N6-C7-C8-S9 -115°; C7-C8-S9-H24 62°	0.00
2	C1-C2-C5-N6 -61°; C2-C5-N6-C7 -120°; N6-C7-C8-S9 -113°; C7-C8-S9-H24 62°	0.08
3	C1-C2-C5-N6 179°; C2-C5-N6-C7 -124°; N6-C7-C8-S9 115°; C7-C8-S9-H24 -62°	0.62
4	C1-C2-C5-N6 -180°; C2-C5-N6-C7 123°; N6-C7-C8-S9 118°; C7-C8-S9-H24 72°	4.61

CC(C)(C)C/N=C\CS

conformer	shape	relative energy (kJ/mol)
1	C1-C2-C5-N6 -178°; C2-C5-N6-C7 -133°; N6-C7-C8-S9 103°; C7-C8-S9-H24 -55°	0.00
2	C1-C2-C5-N6 60°; C2-C5-N6-C7 141°; N6-C7-C8-S9 -99°; C7-C8-S9-H24 54°	0.05
3	C1-C2-C5-N6 180°; C2-C5-N6-C7 -151°; N6-C7-C8-S9 104°; C7-C8-S9-H24 -55°	0.36
4	C1-C2-C5-N6 -177°; C2-C5-N6-C7 -115°; N6-C7-C8-S9 -99°; C7-C8-S9-H24 57°	1.91
5	C1-C2-C5-N6 60°; C2-C5-N6-C7 -151°; N6-C7-C8-S9 87°; C7-C8-S9-H24 55°	3.41

NC(=O)c1ccc2c(Br)nc(O[C@H](N)C(F)F)nc2c1

conformer	shape	relative energy (kJ/mol)
1	H21-N1-C2-O3 8°; N1-C2-C4-C5 160°; N10-C11-O12-C13 -178°; C11-O12-C13-N14 -142°; O12-C13-N14-H26 -55°	0.00
2	H21-N1-C2-O3 -163°; N1-C2-C4-C5 -160°; N10-C11-O12-C13 -7°; C11-O12-C13-N14 -156°; O12-C13-N14-H26 -59°	4.22
3	H21-N1-C2-O3 8°; N1-C2-C4-C5 160°; N10-C11-O12-C13 178°; C11-O12-C13-N14 -156°; O12-C13-N14-H26 160°	7.13
4	H21-N1-C2-O3 -161°; N1-C2-C4-C5 21°; N10-C11-O12-C13 11°; C11-O12-C13-N14 -149°; O12-C13-N14-H26 -55°	8.67
5	H21-N1-C2-O3 160°; N1-C2-C4-C5 -23°; N10-C11-O12-C13 -8°; C11-O12-C13-N14 -156°; O12-C13-N14-H26 -58°	8.95

OCCN1CCCC[C@H]2[C@H](/N=C/c3ccon3)CCC[C@H]21

conformer	shape	relative energy (kJ/mol)
1	H22-O1-C2-C3 -46°; O1-C2-C3-N4 50°; C2-C3-N4-C5 -118°; C9-C10-N11-C12 125°; N11-C12-C13-C14 1°; C8 on C9 equatorial; N11 on C10 equatorial; N4 on C21 axial; hydrogen bond O1-H···N4 2.22 Å	0.00
2	H22-O1-C2-C3 -65°; O1-C2-C3-N4 178°; C2-C3-N4-C5 -96°; C9-C10-N11-C12 124°; N11-C12-C13-C14 -1°; C8 on C9 equatorial; N11 on C10 equatorial; N4 on C21 axial	9.97
3	H22-O1-C2-C3 39°; O1-C2-C3-N4 -52°; C2-C3-N4-C5 -80°; C9-C10-N11-C12 -41°; N11-C12-C13-C14 0°; C8 on C9 equatorial; N11 on C10 equatorial; N4 on C21 axial; hydrogen bond O1-H···N4 2.20 Å	10.58
4	H22-O1-C2-C3 40°; O1-C2-C3-N4 -53°; C2-C3-N4-C5 -80°; C9-C10-N11-C12 -54°; N11-C12-C13-C14 -1°; C8 on C9 equatorial; N11 on C10 equatorial; N4 on C21 axial; hydrogen bond O1-H···N4 2.21 Å	11.11
5	H22-O1-C2-C3 -64°; O1-C2-C3-N4 -68°; C2-C3-N4-C5 85°; C9-C10-N11-C12 124°; N11-C12-C13-C14 0°; C8 on C9 equatorial; N11 on C10 equatorial; N4 on C21 axial	16.43

OCCN1CCCC[C@H]2[C@H](/N=C\c3ccon3)CCC[C@H]21

conformer	shape	relative energy (kJ/mol)
1	H22-O1-C2-C3 39°; O1-C2-C3-N4 -54°; C2-C3-N4-C5 -83°; C9-C10-N11-C12 88°; N11-C12-C13-C14 165°; C8 on C9 axial; N11 on C10 axial; N4 on C21 equatorial; hydrogen bond O1-H···N4 2.20 Å	0.00
2	H22-O1-C2-C3 39°; O1-C2-C3-N4 -53°; C2-C3-N4-C5 -82°; C9-C10-N11-C12 148°; N11-C12-C13-C14 -166°; C8 on C9 axial; N11 on C10 axial; N4 on C21 equatorial; hydrogen bond O1-H···N4 2.20 Å	3.32
3	H22-O1-C2-C3 157°; O1-C2-C3-N4 -73°; C2-C3-N4-C5 -88°; C9-C10-N11-C12 152°; N11-C12-C13-C14 3°; C8 on C9 equatorial; N11 on C10 equatorial; N4 on C21 axial	19.97
4	H22-O1-C2-C3 -170°; O1-C2-C3-N4 -70°; C2-C3-N4-C5 -84°; C9-C10-N11-C12 114°; N11-C12-C13-C14 -10°; C8 on C9 equatorial; N11 on C10 equatorial; N4 on C21 axial	20.24
5	H22-O1-C2-C3 177°; O1-C2-C3-N4 175°; C2-C3-N4-C5 60°; C9-C10-N11-C12 147°; N11-C12-C13-C14 16°; C8 on C9 axial; N11 on C10 axial; N4 on C21 equatorial	23.43

OCCN1CCCC[C@H]2[C@H](/N=C\c3ccon3)CCC[C@@H]21

conformer	shape	relative energy (kJ/mol)
1	H22-O1-C2-C3 -29°; O1-C2-C3-N4 50°; C2-C3-N4-C5 -159°; C9-C10-N11-C12 150°; N11-C12-C13-C14 -162°; C8 on C9 equatorial; N11 on C10 equatorial; N4 on C21 equatorial; hydrogen bond O1-H···N4 2.14 Å	0.00
2	H22-O1-C2-C3 65°; O1-C2-C3-N4 170°; C2-C3-N4-C5 -168°; C9-C10-N11-C12 148°; N11-C12-C13-C14 17°; C8 on C9 equatorial; N11 on C10 equatorial; N4 on C21 equatorial	16.64
3	H22-O1-C2-C3 -63°; O1-C2-C3-N4 175°; C2-C3-N4-C5 57°; C9-C10-N11-C12 150°; N11-C12-C13-C14 -166°; C8 on C9 equatorial; N11 on C10 equatorial; N4 on C21 equatorial	17.68
4	H22-O1-C2-C3 -30°; O1-C2-C3-N4 50°; C2-C3-N4-C5 -159°; C9-C10-N11-C12 150°; N11-C12-C13-C14 -165°; hydrogen bond O1-H···N4 2.13 Å	18.07
5	H22-O1-C2-C3 39°; O1-C2-C3-N4 -53°; C2-C3-N4-C5 -80°; C9-C10-N11-C12 150°; N11-C12-C13-C14 -166°; hydrogen bond O1-H···N4 2.19 Å	18.28